Conformers of C=C[C@H](CC(=O)O)N/C=C/CN, computed (isolated molecules, atoms numbered as in the SMILES, hydrogens last, ±0.4 kJ/mol):

conformer	shape	relative energy (kJ/mol)
1	C1-C2-C3-C4 -116°; C2-C3-C4-C5 -64°; C3-C4-C5-O6 -13°; C4-C5-O7-H19 178°; C2-C3-N8-C9 -71°; hydrogen bond N8-H···O6 2.20 Å	0.0
2	C1-C2-C3-C4 -111°; C2-C3-C4-C5 -64°; C3-C4-C5-O6 -14°; C4-C5-O7-H19 178°; C2-C3-N8-C9 -70°; hydrogen bond N8-H···O6 2.20 Å	1.1
3	C1-C2-C3-C4 -117°; C2-C3-C4-C5 -64°; C3-C4-C5-O6 -10°; C4-C5-O7-H19 178°; C2-C3-N8-C9 -68°; hydrogen bond N8-H···O6 2.24 Å	3.4
4	C1-C2-C3-C4 2°; C2-C3-C4-C5 68°; C3-C4-C5-O6 -128°; C4-C5-O7-H19 180°; C2-C3-N8-C9 -166°	4.7
5	C1-C2-C3-C4 -116°; C2-C3-C4-C5 66°; C3-C4-C5-O6 -124°; C4-C5-O7-H19 179°; C2-C3-N8-C9 -157°	6.6